**Electron affinities of radicals, computed (isolated molecules, 298.15 K, machine-learned potential, ±0.02 eV)**

radical: anion | electron affinity (eV)
- [CH2]C(=O)NCC(Cl)c1ccc(F)cc1: [CH2-]C(=O)NCC(Cl)c1ccc(F)cc1 | 2.007
- [CH2]C(=O)OCC(Cl)c1ccc(C)cc1: [CH2-]C(=O)OCC(Cl)c1ccc(C)cc1 | 2.075
- [CH2]C(=O)NC(Cl)Cc1ccncc1: [CH2-]C(=O)NC(Cl)Cc1ccncc1 | 2.297
- [CH2]C(=O)NC(Cl)CNC(C)=O: [CH2-]C(=O)NC(Cl)CNC(C)=O | 2.328
- [CH2]C(=O)NCC(Cl)NC(C)=O: [CH2-]C(=O)NCC(Cl)NC(C)=O | 2.342
- [CH2]C(=O)OC(Cl)CCc1ccccc1: [CH2-]C(=O)OC(Cl)CCc1ccccc1 | 2.379
- [CH2]C(=O)OC(Cl)Cc1ccc(F)cc1: [CH2-]C(=O)OC(Cl)Cc1ccc(F)cc1 | 2.404
- CC(=O)[N]CC(Cl)c1ccc(F)cc1: CC(=O)[N-]CC(Cl)c1ccc(F)cc1 | 3.194
- CC(=O)[N]C(Cl)Cc1ccncc1: CC(=O)[N-]C(Cl)Cc1ccncc1 | 3.528
- CC(=O)[N]CC(Cl)NC(C)=O: CC(=O)[N-]CC(Cl)NC(C)=O | 3.580
- CC(=O)[N]C(Cl)CNC(C)=O: CC(=O)[N-]C(Cl)CNC(C)=O | 3.699